## Bond strengths of NC(N)c1ccccc1 (calculated, gas phase, 298.15 K, machine-learned potential, ±2 kJ/mol)

| bond | radicals formed | bond dissociation enthalpy (kJ/mol) |
| --- | --- | --- |
| C-N | [NH2] (amino radical) + N[CH]c1ccccc1 | 296 |
| C-C | N[CH]N + [c]1ccccc1 (phenyl radical) | 400 |
| N-H | [NH]C(N)c1ccccc1 + [H] (hydrogen atom) | 425 |
| C-H | N[C](N)c1ccccc1 + [H] (hydrogen atom) | 329 |
| C-H | NC(N)c1[c]cccc1 + [H] (hydrogen atom) | 471 |
| C-H | NC(N)c1c[c]ccc1 + [H] (hydrogen atom) | 470 |
| C-H | NC(N)c1cc[c]cc1 + [H] (hydrogen atom) | 472 |